## Calculated heats of reaction (gas phase, 298.15 K, machine-learned potential, ±2 kJ/mol)

reaction: type, reaction enthalpy (kJ/mol), Gibbs energy of reaction (kJ/mol)
- O=C(Cl)CC1CO1 + ClCl (chlorine) -> O=C(Cl)CC1(Cl)CO1 + Cl (hydrogen chloride): chlorination of a saturated carbon, -125.2, -121.3
- O=C(Cl)CCCl + O (water) -> O=C(O)CCCl + Cl (hydrogen chloride): hydrolysis of the acyl chloride, -41.6, -38.6
- O=C(Cl)CCF + C (methane) -> CCC(=O)Cl + CF (fluoromethane): exchange of groups with methane, 14.7, 10.1
- O=C(Cl)CCO + C (methane) -> CC(=O)Cl (acetyl chloride) + CCO (ethanol): exchange of groups with methane, 15.1, 4.5
- O=C(Cl)COC(F)(F)F + ClCl (chlorine) -> O=C(Cl)C(Cl)OC(F)(F)F + Cl (hydrogen chloride): chlorination of a saturated carbon, -94.2, -91.5
- O=C(Cl)CS + C (methane) -> CC(=O)Cl (acetyl chloride) + CS (methanethiol): exchange of groups with methane, 1.3, -7.4